**Geometry, computed (gas phase, Å, at the energy minimum)**

40
C12H22N4S2
C 3.0094 -1.1753 -1.8362
H 0.2697 -1.2310 -1.7078
H 0.9950 1.6415 -1.7069
H 0.4206 0.7136 1.8125
N -3.9446 1.0473 4.1508
S 0.3996 -2.0047 0.7702
H -1.9509 -1.2066 2.4007
C 1.9935 0.1763 -3.6599
H 4.4258 0.9695 -2.7891
H -2.1629 0.5927 -0.0555
H 0.1079 -1.8766 2.0702
C -0.3032 -0.3665 0.2157
C -2.2568 -0.2920 1.8884
H 3.2739 2.2284 -2.3336
H 1.6279 1.1569 -3.9698
H 3.8386 -1.4371 -2.4952
H -1.7983 0.5522 2.4063
H 2.8053 -0.1096 -4.3300
N -4.3847 0.9448 5.3617
H 4.0401 1.2339 -1.0900
H 1.1846 -0.5437 -3.7903
C -3.7769 -0.1585 1.9903
C 3.6214 1.2212 -2.0968
N -4.8767 -1.0420 4.0262
H 2.0930 1.8687 0.3577
C 2.4809 0.2092 -2.2114
C 0.0823 -0.2505 -1.2720
C -4.2276 -0.0732 3.4080
H 2.2483 -1.9477 -1.9449
H 3.3746 -1.2106 -0.8108
C -1.8103 -0.3191 0.4355
H -2.2634 -1.1708 -0.0762
H -4.0965 0.7466 1.4717
C 1.6635 0.8880 0.1631
S -5.1267 -0.5250 5.5387
C 1.3206 0.6746 -1.3147
N 0.3576 0.7748 0.8054
H -0.7497 0.1904 -1.8199
H 2.3613 0.1206 0.5153
H -4.2663 -1.0108 1.5222

Structure: CC(C)(C)[C@@H]1CN[C@@](S)(CCCc2nnsn2)C1

22
C6H10N4O2
C 1.0489 0.1871 0.3025
H -1.9889 -1.9149 -1.1710
N 0.0735 -0.3711 -0.4778
H -4.3378 -0.0979 -1.9371
H -4.4299 -1.4606 -0.8138
H 4.4583 1.3407 2.1819
C -1.0157 0.1420 0.0496
C -2.4370 -0.9572 -1.4307
O 4.5879 -0.1995 0.2229
O -2.2713 -0.0583 -0.3137
H -4.0879 -1.7457 -2.5234
H 2.8296 0.7371 2.6057
N 0.6379 0.9945 1.2559
H -1.8980 -0.5489 -2.2838
H 2.9778 2.1021 1.5315
C 3.5384 0.2365 0.6500
H -1.3428 1.4714 1.6636
C 3.4503 1.1666 1.8226
C -3.9155 -1.0690 -1.6885
H 2.4847 -0.7684 -0.7469
N -0.7237 0.9516 1.0719
N 2.3613 -0.1380 0.0286

Structure: CCOc1nc(NC(C)=O)n[nH]1